Calculated proton affinities of C#CN1CCOC(C)C1 (isolated molecules, 298.15 K, ±0.5 kcal/mol):

ion formed: atom, proton affinity (kcal/mol)
C#C[NH+]1CCOC(C)C1: N, 208.4
C#CN1CC[OH+]C(C)C1: O, 194.4